Conformers of C#C[C@H](C=C)S/C=C\c1ccc(F)cc1 (computed, isolated molecules, atoms numbered as in the SMILES, hydrogens last, ±0.004 eV)

| conformer | shape | energy above the lowest (eV) |
| --- | --- | --- |
| 1 | C2-C3-C4-C5 -6°; C2-C3-S6-C7 62°; C3-S6-C7-C8 -167°; C7-C8-C9-C10 -24° | 0.000 |
| 2 | C2-C3-C4-C5 -6°; C2-C3-S6-C7 63°; C3-S6-C7-C8 -162°; C7-C8-C9-C10 -25° | 0.000 |
| 3 | C2-C3-C4-C5 -4°; C2-C3-S6-C7 63°; C3-S6-C7-C8 171°; C7-C8-C9-C10 -167° | 0.001 |
| 4 | C2-C3-C4-C5 -6°; C2-C3-S6-C7 -65°; C3-S6-C7-C8 -161°; C7-C8-C9-C10 -26° | 0.034 |
| 5 | C2-C3-C4-C5 126°; C2-C3-S6-C7 -174°; C3-S6-C7-C8 -167°; C7-C8-C9-C10 156° | 0.041 |